Conformers, computed (isolated molecules, atoms numbered as in the SMILES, hydrogens last, from a machine-learned potential, ±0.004 eV)

**CC[C@]1(C(=O)O)C[C@@H]1N(C)c1ccccc1**

conformer	shape	energy above the lowest (eV)
1	C1-C2-C3-C4 73°; C2-C3-C4-O5 -171°; C3-C4-O6-H22 179°; C7-C8-N9-C10 60°; C8-N9-C11-C12 -164°	0.000
2	C1-C2-C3-C4 73°; C2-C3-C4-O5 10°; C3-C4-O6-H22 -177°; C7-C8-N9-C10 61°; C8-N9-C11-C12 19°	0.010
3	C1-C2-C3-C4 72°; C2-C3-C4-O5 -171°; C3-C4-O6-H22 179°; C7-C8-N9-C10 -142°; C8-N9-C11-C12 -10°	0.047

**CC[C@]1(C(=O)O)CCCN[C@H]1/C=N/[C@@H]1CCS1**

conformer	shape	energy above the lowest (eV)
1	C1-C2-C3-C4 64°; C2-C3-C4-O5 -109°; C3-C4-O6-H23 -180°; N10-C11-C12-N13 -20°; C12-N13-C14-C15 117°; C2 on C3 equatorial; C4 on C3 axial; C12 on C11 equatorial	0.000
2	C1-C2-C3-C4 -171°; C2-C3-C4-O5 -28°; C3-C4-O6-H23 0°; N10-C11-C12-N13 -12°; C12-N13-C14-C15 -137°; C2 on C3 equatorial; C4 on C3 axial; C12 on C11 equatorial; hydrogen bond O6-H···N10 1.72 Å	0.003
3	C1-C2-C3-C4 77°; C2-C3-C4-O5 -23°; C3-C4-O6-H23 -5°; N10-C11-C12-N13 -11°; C12-N13-C14-C15 -136°; C2 on C3 equatorial; C4 on C3 axial; C12 on C11 equatorial; hydrogen bond O6-H···N10 1.72 Å	0.012
4	C1-C2-C3-C4 -172°; C2-C3-C4-O5 -104°; C3-C4-O6-H23 -180°; N10-C11-C12-N13 -22°; C12-N13-C14-C15 -139°; C2 on C3 equatorial; C4 on C3 axial; C12 on C11 equatorial	0.144
5	C1-C2-C3-C4 180°; C2-C3-C4-O5 -103°; C3-C4-O6-H23 -177°; N10-C11-C12-N13 -151°; C12-N13-C14-C15 -150°; C2 on C3 equatorial; C4 on C3 axial; C12 on C11 equatorial	0.156